# Effects of one substituent, calculated (gas phase, 298.15 K, machine-learned potential, ±2 kJ/mol)

## Addition of methanol to the carbonyl group with CO

{"substituent": "carboxy", "molecule": "O=C(O)C(=O)CF", "product": "COC(O)(CF)C(=O)O", "reaction_enthalpy_kj_per_mol": -61.3}
{"substituent": "oxiranyl", "molecule": "O=C(CF)C1CO1", "product": "COC(O)(CF)C1CO1", "reaction_enthalpy_kj_per_mol": -59.0}
{"substituent": "H", "molecule": "O=CCF", "product": "COC(O)CF", "reaction_enthalpy_kj_per_mol": -58.7}
{"substituent": "aminomethyl", "molecule": "NCC(=O)CF", "product": "COC(O)(CN)CF", "reaction_enthalpy_kj_per_mol": -56.1}
{"substituent": "fluoromethyl", "molecule": "O=C(CF)CF", "product": "COC(O)(CF)CF", "reaction_enthalpy_kj_per_mol": -55.5}
{"substituent": "methoxymethyl", "molecule": "COCC(=O)CF", "product": "COCC(O)(CF)OC", "reaction_enthalpy_kj_per_mol": -53.7}
{"substituent": "ethynyl", "molecule": "C#CC(=O)CF", "product": "C#CC(O)(CF)OC", "reaction_enthalpy_kj_per_mol": -49.2}
{"substituent": "phenyl", "molecule": "O=C(CF)c1ccccc1", "product": "COC(O)(CF)c1ccccc1", "reaction_enthalpy_kj_per_mol": -48.8}
{"substituent": "hydroxymethyl", "molecule": "O=C(CO)CF", "product": "COC(O)(CO)CF", "reaction_enthalpy_kj_per_mol": -48.5}
{"substituent": "benzyl", "molecule": "O=C(CF)Cc1ccccc1", "product": "COC(O)(CF)Cc1ccccc1", "reaction_enthalpy_kj_per_mol": -45.2}
{"substituent": "ethyl", "molecule": "CCC(=O)CF", "product": "CCC(O)(CF)OC", "reaction_enthalpy_kj_per_mol": -41.0}
{"substituent": "2-hydroxyethyl", "molecule": "O=C(CF)CCO", "product": "COC(O)(CF)CCO", "reaction_enthalpy_kj_per_mol": -38.2}
{"substituent": "vinyl", "molecule": "C=CC(=O)CF", "product": "C=CC(O)(CF)OC", "reaction_enthalpy_kj_per_mol": -35.2}

## Bond dissociation enthalpy

{"substituent": "carbamoyl", "molecule": "CC(C)c1ccc(C(N)=O)cn1", "product": "CC(C)c1c[c]c(C(N)=O)cn1 + [H]", "bond_dissociation_enthalpy_kj_per_mol": 459.5}
{"substituent": "cyclopropyl", "molecule": "CC(C)c1ccc(C2CC2)cn1", "product": "CC(C)c1c[c]c(C2CC2)cn1 + [H]", "bond_dissociation_enthalpy_kj_per_mol": 465.3}
{"substituent": "vinyl", "molecule": "C=Cc1ccc(C(C)C)nc1", "product": "C=Cc1[c]cc(C(C)C)nc1 + [H]", "bond_dissociation_enthalpy_kj_per_mol": 466.0}
{"substituent": "methyl", "molecule": "Cc1ccc(C(C)C)nc1", "product": "Cc1[c]cc(C(C)C)nc1 + [H]", "bond_dissociation_enthalpy_kj_per_mol": 466.3}
{"substituent": "acetyl", "molecule": "CC(=O)c1ccc(C(C)C)nc1", "product": "CC(=O)c1[c]cc(C(C)C)nc1 + [H]", "bond_dissociation_enthalpy_kj_per_mol": 466.7}
{"substituent": "H", "molecule": "CC(C)c1ccccn1 (2-isopropylpyridine)", "product": "CC(C)c1c[c]ccn1 + [H]", "bond_dissociation_enthalpy_kj_per_mol": 467.4}
{"substituent": "aminomethyl", "molecule": "CC(C)c1ccc(CN)cn1", "product": "CC(C)c1c[c]c(CN)cn1 + [H]", "bond_dissociation_enthalpy_kj_per_mol": 467.7}
{"substituent": "methoxy", "molecule": "COc1ccc(C(C)C)nc1", "product": "COc1[c]cc(C(C)C)nc1 + [H]", "bond_dissociation_enthalpy_kj_per_mol": 468.0}
{"substituent": "hydroxy", "molecule": "CC(C)c1ccc(O)cn1", "product": "CC(C)c1c[c]c(O)cn1 + [H]", "bond_dissociation_enthalpy_kj_per_mol": 470.0}
{"substituent": "hydroxymethyl", "molecule": "CC(C)c1ccc(CO)cn1", "product": "CC(C)c1c[c]c(CO)cn1 + [H]", "bond_dissociation_enthalpy_kj_per_mol": 470.3}
{"substituent": "mercapto", "molecule": "CC(C)c1ccc(S)cn1", "product": "CC(C)c1c[c]c(S)cn1 + [H]", "bond_dissociation_enthalpy_kj_per_mol": 470.3}
{"substituent": "formyl", "molecule": "CC(C)c1ccc(C=O)cn1", "product": "CC(C)c1c[c]c(C=O)cn1 + [H]", "bond_dissociation_enthalpy_kj_per_mol": 472.5}
{"substituent": "ethynyl", "molecule": "C#Cc1ccc(C(C)C)nc1", "product": "C#Cc1[c]cc(C(C)C)nc1 + [H]", "bond_dissociation_enthalpy_kj_per_mol": 473.2}
{"substituent": "methoxycarbonyl", "molecule": "COC(=O)c1ccc(C(C)C)nc1", "product": "COC(=O)c1[c]cc(C(C)C)nc1 + [H]", "bond_dissociation_enthalpy_kj_per_mol": 473.3}
{"substituent": "acetamido", "molecule": "CC(=O)Nc1ccc(C(C)C)nc1", "product": "CC(=O)Nc1[c]cc(C(C)C)nc1 + [H]", "bond_dissociation_enthalpy_kj_per_mol": 473.6}
{"substituent": "carboxy", "molecule": "CC(C)c1ccc(C(=O)O)cn1", "product": "CC(C)c1c[c]c(C(=O)O)cn1 + [H]", "bond_dissociation_enthalpy_kj_per_mol": 473.9}
{"substituent": "trifluoromethyl", "molecule": "CC(C)c1ccc(C(F)(F)F)cn1", "product": "CC(C)c1c[c]c(C(F)(F)F)cn1 + [H]", "bond_dissociation_enthalpy_kj_per_mol": 474.4}
{"substituent": "methylsulfonyl", "molecule": "CC(C)c1ccc(S(C)(=O)=O)cn1", "product": "CC(C)c1c[c]c(S(C)(=O)=O)cn1 + [H]", "bond_dissociation_enthalpy_kj_per_mol": 475.1}
{"substituent": "fluoro", "molecule": "CC(C)c1ccc(F)cn1", "product": "CC(C)c1c[c]c(F)cn1 + [H]", "bond_dissociation_enthalpy_kj_per_mol": 478.6}
{"substituent": "nitro", "molecule": "CC(C)c1ccc([N+](=O)[O-])cn1", "product": "CC(C)c1c[c]c([N+](=O)[O-])cn1 + [H]", "bond_dissociation_enthalpy_kj_per_mol": 481.0}

{"substituent": "vinyl", "molecule": "C=CCOCC", "product": "[CH2]C=C + CC[O]", "bond_dissociation_enthalpy_kj_per_mol": 295.3}
{"substituent": "ethynyl", "molecule": "C#CCOCC", "product": "C#C[CH2] + CC[O]", "bond_dissociation_enthalpy_kj_per_mol": 302.2}
{"substituent": "cyano", "molecule": "CCOCC#N", "product": "CC[O] + [CH2]C#N", "bond_dissociation_enthalpy_kj_per_mol": 316.5}
{"substituent": "methylthio", "molecule": "CCOCSC", "product": "CC[O] + [CH2]SC", "bond_dissociation_enthalpy_kj_per_mol": 332.3}
{"substituent": "carboxy", "molecule": "CCOCC(=O)O", "product": "CC[O] + [CH2]C(=O)O", "bond_dissociation_enthalpy_kj_per_mol": 332.8}
{"substituent": "dimethylamino", "molecule": "CCOCN(C)C", "product": "CC[O] + [CH2]N(C)C", "bond_dissociation_enthalpy_kj_per_mol": 340.5}
{"substituent": "cyclopropyl", "molecule": "CCOCC1CC1", "product": "CC[O] + [CH2]C1CC1", "bond_dissociation_enthalpy_kj_per_mol": 347.5}
{"substituent": "carbamoyl", "molecule": "CCOCC(N)=O", "product": "CC[O] + [CH2]C(N)=O", "bond_dissociation_enthalpy_kj_per_mol": 348.9}
{"substituent": "amino", "molecule": "CCOCN", "product": "CC[O] + [CH2]N", "bond_dissociation_enthalpy_kj_per_mol": 350.8}
{"substituent": "trifluoromethyl", "molecule": "CCOCC(F)(F)F", "product": "CC[O] + [CH2]C(F)(F)F", "bond_dissociation_enthalpy_kj_per_mol": 357.7}
{"substituent": "methyl", "molecule": "CCOCC (diethyl ether)", "product": "[CH2]C + CC[O]", "bond_dissociation_enthalpy_kj_per_mol": 359.4}
{"substituent": "ethyl", "molecule": "CCCOCC", "product": "[CH2]CC + CC[O]", "bond_dissociation_enthalpy_kj_per_mol": 360.4}
{"substituent": "chloro", "molecule": "CCOCCl", "product": "CC[O] + [CH2]Cl", "bond_dissociation_enthalpy_kj_per_mol": 362.7}
{"substituent": "nitro", "molecule": "CCOC[N+](=O)[O-]", "product": "CC[O] + [CH2][N+](=O)[O-]", "bond_dissociation_enthalpy_kj_per_mol": 364.7}
{"substituent": "aminomethyl", "molecule": "CCOCCN", "product": "CC[O] + [CH2]CN", "bond_dissociation_enthalpy_kj_per_mol": 364.8}
{"substituent": "methylsulfonyl", "molecule": "CCOCS(C)(=O)=O", "product": "CC[O] + [CH2]S(C)(=O)=O", "bond_dissociation_enthalpy_kj_per_mol": 365.1}
{"substituent": "bromo", "molecule": "CCOCBr", "product": "CC[O] + [CH2]Br", "bond_dissociation_enthalpy_kj_per_mol": 366.4}
{"substituent": "methoxy", "molecule": "CCOCOC", "product": "CC[O] + [CH2]OC", "bond_dissociation_enthalpy_kj_per_mol": 371.5}
{"substituent": "acetoxy", "molecule": "CCOCOC(C)=O", "product": "CC[O] + [CH2]OC(C)=O", "bond_dissociation_enthalpy_kj_per_mol": 372.8}
{"substituent": "trifluoromethoxy", "molecule": "CCOCOC(F)(F)F", "product": "CC[O] + [CH2]OC(F)(F)F", "bond_dissociation_enthalpy_kj_per_mol": 380.5}